**Computed reaction enthalpies from bond strengths (isolated molecules, 298.15 K, bond dissociation enthalpies in kJ/mol, machine-learned potential, ±2 kJ/mol)**

CC(=O)CC=CC(=O)CNC(C)=O + Br (hydrogen bromide) -> CC(=O)Br + CC=CC(=O)CNC(C)=O
Broken: C-C in CC(=O)CC=CC(=O)CNC(C)=O 273.7, Br-H in Br (hydrogen bromide) 364.7
Formed: C-Br in CC(=O)Br 290.0, C-H in CC=CC(=O)CNC(C)=O 355.2
ΔH = 638.4 - 645.2 = -6.8 kJ/mol

CC(=O)CC(O)CC#N + ClCl (chlorine) -> Cl (hydrogen chloride) + CC(=O)CC(O)(Cl)CC#N
Broken: H-C in CC(=O)CC(O)CC#N 394.2, Cl-Cl in ClCl (chlorine) 242.0
Formed: H-Cl in Cl (hydrogen chloride) 431.1, C-Cl in CC(=O)CC(O)(Cl)CC#N 341.7
ΔH = 636.2 - 772.8 = -136.6 kJ/mol